# Conformers, computed (gas phase, atoms numbered as in the SMILES, hydrogens last, ±0.1 kcal/mol)

## N#CC[C@@H](CN)[C@H]1CO1

conformer,shape,energy above the lowest (kcal/mol)
1,C2-C3-C4-C5 -65°; C3-C4-C5-N6 -62°; C4-C5-N6-H15 163°; C3-C4-C7-C8 91°,0.00
2,C2-C3-C4-C5 67°; C3-C4-C5-N6 60°; C4-C5-N6-H15 -162°; C3-C4-C7-C8 -29°,0.56
3,C2-C3-C4-C5 -49°; C3-C4-C5-N6 -58°; C4-C5-N6-H15 -78°; C3-C4-C7-C8 -25°,0.75
4,C2-C3-C4-C5 176°; C3-C4-C5-N6 -175°; C4-C5-N6-H15 63°; C3-C4-C7-C8 90°,0.88
5,C2-C3-C4-C5 64°; C3-C4-C5-N6 -174°; C4-C5-N6-H15 -50°; C3-C4-C7-C8 90°,1.70

## N#CC[C@@H](CN)CC1CCC1

conformer,shape,energy above the lowest (kcal/mol)
1,C2-C3-C4-C5 -61°; C3-C4-C5-N6 -53°; C4-C5-N6-H17 -156°; C3-C4-C7-C8 63°; C4-C7-C8-C9 62°,0.00
2,C2-C3-C4-C5 170°; C3-C4-C5-N6 -62°; C4-C5-N6-H17 -72°; C3-C4-C7-C8 165°; C4-C7-C8-C9 -171°,0.03
3,C2-C3-C4-C5 176°; C3-C4-C5-N6 65°; C4-C5-N6-H17 -168°; C3-C4-C7-C8 178°; C4-C7-C8-C9 -168°,0.06
4,C2-C3-C4-C5 158°; C3-C4-C5-N6 -61°; C4-C5-N6-H17 -71°; C3-C4-C7-C8 63°; C4-C7-C8-C9 64°,0.15
5,C2-C3-C4-C5 -63°; C3-C4-C5-N6 -57°; C4-C5-N6-H17 -51°; C3-C4-C7-C8 61°; C4-C7-C8-C9 62°,0.78

## N#CC[C@@H](CN)CCCl

conformer,shape,energy above the lowest (kcal/mol)
1,C2-C3-C4-C5 -64°; C3-C4-C5-N6 -55°; C4-C5-N6-H15 90°; C3-C4-C7-C8 52°; C4-C7-C8-Cl9 57°,0.00
2,C2-C3-C4-C5 -69°; C3-C4-C5-N6 -61°; C4-C5-N6-H15 164°; C3-C4-C7-C8 57°; C4-C7-C8-Cl9 174°,0.62
3,C2-C3-C4-C5 178°; C3-C4-C5-N6 -57°; C4-C5-N6-H15 171°; C3-C4-C7-C8 95°; C4-C7-C8-Cl9 67°,1.00
4,C2-C3-C4-C5 174°; C3-C4-C5-N6 68°; C4-C5-N6-H15 165°; C3-C4-C7-C8 -175°; C4-C7-C8-Cl9 -57°,1.01
5,C2-C3-C4-C5 58°; C3-C4-C5-N6 -175°; C4-C5-N6-H15 72°; C3-C4-C7-C8 57°; C4-C7-C8-Cl9 56°,1.40

## N#CC[C@@H](CN)CF

conformer,shape,energy above the lowest (kcal/mol)
1,C2-C3-C4-C5 55°; C3-C4-C5-N6 54°; C4-C5-N6-H14 155°; C3-C4-C7-F8 57°,0.00
2,C2-C3-C4-C5 174°; C3-C4-C5-N6 -172°; C4-C5-N6-H14 77°; C3-C4-C7-F8 -59°,0.20
3,C2-C3-C4-C5 64°; C3-C4-C5-N6 -173°; C4-C5-N6-H14 72°; C3-C4-C7-F8 60°,0.28
4,C2-C3-C4-C5 173°; C3-C4-C5-N6 -177°; C4-C5-N6-H14 54°; C3-C4-C7-F8 -64°,0.91
5,C2-C3-C4-C5 61°; C3-C4-C5-N6 -176°; C4-C5-N6-H14 -84°; C3-C4-C7-F8 58°,1.31

## N#CCC(CN)CN

conformer,shape,energy above the lowest (kcal/mol)
1,C2-C3-C4-C5 170°; C3-C4-C5-N6 171°; C4-C5-N6-H14 -178°; C3-C4-C7-N8 -68°; C4-C7-N8-H18 161°,0.00
2,C2-C3-C4-C5 -69°; C3-C4-C5-N6 -62°; C4-C5-N6-H14 167°; C3-C4-C7-N8 55°; C4-C7-N8-H18 162°,0.04
3,C2-C3-C4-C5 173°; C3-C4-C5-N6 -61°; C4-C5-N6-H14 172°; C3-C4-C7-N8 174°; C4-C7-N8-H18 83°,1.21
4,C2-C3-C4-C5 61°; C3-C4-C5-N6 -176°; C4-C5-N6-H14 64°; C3-C4-C7-N8 161°; C4-C7-N8-H18 64°; hydrogen bond N8-H···N6 2.24 Å,1.34
5,C2-C3-C4-C5 173°; C3-C4-C5-N6 -176°; C4-C5-N6-H14 58°; C3-C4-C7-N8 -61°; C4-C7-N8-H18 161°,1.41

## N#CC[C@@H](CN)COC(F)(F)F

conformer,shape,energy above the lowest (kcal/mol)
1,C2-C3-C4-C5 -63°; C3-C4-C5-N6 -61°; C4-C5-N6-H18 -78°; C3-C4-C7-O8 60°; C4-C7-O8-C9 178°,0.00
2,C2-C3-C4-C5 56°; C3-C4-C5-N6 55°; C4-C5-N6-H18 155°; C3-C4-C7-O8 60°; C4-C7-O8-C9 -176°,0.27
3,C2-C3-C4-C5 65°; C3-C4-C5-N6 -172°; C4-C5-N6-H18 79°; C3-C4-C7-O8 -56°; C4-C7-O8-C9 -175°,0.30
4,C2-C3-C4-C5 -59°; C3-C4-C5-N6 -173°; C4-C5-N6-H18 -166°; C3-C4-C7-O8 60°; C4-C7-O8-C9 173°,0.34
5,C2-C3-C4-C5 175°; C3-C4-C5-N6 -173°; C4-C5-N6-H18 -163°; C3-C4-C7-O8 -58°; C4-C7-O8-C9 -175°,0.42